Calculated isomers of C12H17N (gas phase, 298.15 K, from a machine-learned potential, ±1 kJ/mol)

isomer	ΔH relative to the lowest isomer listed (kJ/mol)
CC/C=C/c1cccc(N(C)C)c1	0.0
CC/C=C\c1cccc(N(C)C)c1	7.0